Geometry, computed (isolated molecules, Å, at the energy minimum):

C[C@@H](N)C(=O)OCN(C)C, C6H14N2O2

24
C[C@@H](N)C(=O)OCN(C)C
C 0.1594 2.6784 0.8667
C -1.1298 1.8978 0.6366
N -2.2240 2.8183 0.3996
C -0.9102 0.9147 -0.5048
O -1.3300 1.0628 -1.6272
O -0.1686 -0.1297 -0.1210
C 0.1274 -1.1045 -1.1791
N 0.8714 -2.1819 -0.6584
C 2.1908 -1.8037 -0.1827
C 0.1441 -2.9716 0.3203
H 0.0283 3.3500 1.7112
H 0.9944 2.0090 1.0618
H 0.3929 3.2765 -0.0151
H -1.3531 1.3123 1.5293
H -2.0618 3.3027 -0.4756
H -3.0855 2.3043 0.2668
H -0.8227 -1.4481 -1.5802
H 0.6886 -0.5845 -1.9518
H 2.7036 -1.2311 -0.9536
H 2.7682 -2.7041 0.0189
H 2.1529 -1.2027 0.7333
H -0.8276 -3.2467 -0.0861
H 0.7012 -3.8834 0.5277
H -0.0100 -2.4347 1.2634

Rotational constants (GHz): 2.632, 0.650, 0.606

CC[C@@H]1C[C@@H](NCc2ccncn2)c2c1cccc2C(F)(F)F, C17H18F3N3

41
CC[C@@H]1C[C@@H](NCc2ccncn2)c2c1cccc2C(F)(F)F
C 1.2312 -2.1361 3.8591
C 1.6238 -1.8116 2.4249
C 0.5949 -0.9282 1.7256
C -0.7751 -1.6116 1.5501
C -1.3418 -1.1945 0.1788
N -2.3724 -0.1614 0.3106
C -1.9231 1.1523 0.7464
C -1.2695 1.9928 -0.3273
C -0.0690 2.6671 -0.1445
C 0.4224 3.3886 -1.2210
N -0.2188 3.4633 -2.3893
C -1.3712 2.7960 -2.4502
N -1.9306 2.0661 -1.4880
C -0.0845 -0.7828 -0.5793
C 0.9720 -0.5718 0.3085
C 2.1947 -0.0833 -0.1338
C 2.3671 0.1950 -1.4848
C 1.3351 -0.0460 -2.3848
C 0.1116 -0.5435 -1.9407
C -0.9028 -0.8865 -2.9951
F -2.1462 -1.0149 -2.5238
F -0.9418 0.0316 -3.9684
F -0.5957 -2.0546 -3.5849
H 1.1310 -1.2243 4.4491
H 1.9792 -2.7651 4.3392
H 0.2780 -2.6627 3.8985
H 2.5969 -1.3155 2.4175
H 1.7387 -2.7326 1.8475
H 0.4925 -0.0095 2.3154
H -1.4858 -1.3804 2.3410
H -0.6187 -2.6925 1.5481
H -1.8358 -2.0386 -0.2967
H -2.8581 -0.0496 -0.5703
H -2.7991 1.7016 1.0978
H -1.2516 1.0474 1.5978
H 0.4742 2.6090 0.7879
H 1.3644 3.9187 -1.1540
H -1.9088 2.8472 -3.3876
H 3.0058 0.0838 0.5630
H 3.3080 0.5868 -1.8443
H 1.4790 0.1507 -3.4375

Rotational constants (GHz): 0.378, 0.238, 0.212

COC(=O)C[C@@H](O)C(N)=O, C5H9NO4

19
COC(=O)C[C@@H](O)C(N)=O
C 2.6963 -0.0912 -2.3979
O 1.3197 -0.2671 -2.0338
C 1.0436 -0.0114 -0.7555
O 1.8843 0.3224 0.0509
C -0.4199 -0.1644 -0.4506
C -0.6655 -0.2153 1.0495
O -0.2612 0.9758 1.6945
C -2.1438 -0.4657 1.3098
N -2.7283 0.4088 2.1504
O -2.7145 -1.4027 0.7812
H 2.9953 0.9416 -2.2427
H 3.3281 -0.7411 -1.7996
H 2.7538 -0.3561 -3.4466
H -0.9413 0.6933 -0.8812
H -0.8110 -1.0591 -0.9300
H -0.1328 -1.0745 1.4691
H 0.6814 1.0651 1.5092
H -2.1875 1.1555 2.5449
H -3.6967 0.2860 2.3784

Rotational constants (GHz): 3.350, 0.650, 0.567